Computed tautomeric equilibria (isolated molecules, 298.15 K, from a machine-learned potential, ±0.5 kcal/mol)

| tautomer A | tautomer B | ΔH (A to B) (kcal/mol) | ΔG (A to B) (kcal/mol) |
| --- | --- | --- | --- |
| C=CCC(=O)c1cccc(C(N)=O)c1 | CC=CC(=O)c1cccc(C(N)=O)c1 | -3.8 | -3.8 |
| C=CCC(=O)c1cccc(C(N)=O)c1 | C=CC=C(O)c1cccc(C(=N)O)c1 | 17.3 | 17.8 |
| C=CCC(=O)c1cccc(C(N)=O)c1 | C=CC=C(O)c1cccc(C(N)=O)c1 | 5.7 | 6.1 |
| C=CCC(=O)c1cccc(C(N)=O)c1 | C=CCC(=O)c1cccc(C(=N)O)c1 | 11.7 | 12.0 |
| O=C(C[SiH3])CC(O)O | OC(=C[SiH3])CC(O)O | 9.7 | 9.4 |
| O=C(C[SiH3])CC(O)O | OC(=CC(O)O)C[SiH3] | 11.3 | 10.6 |
| CC(=O)CS(C)=O | C=C(O)CS(C)=O | 8.0 | 8.9 |
| CC(=O)CS(C)=O | CC(O)=CS(C)=O | 3.8 | 4.3 |
| COC1CC(C(N)=O)OC1=O | COC1CC(C(=N)O)OC1=O | 12.6 | 12.9 |
| COC1CC(C(N)=O)OC1=O | COC1CC(=C(N)O)OC1=O | 25.3 | 25.3 |
| COC1CC(C(N)=O)OC1=O | COC1=C(O)OC(C(N)=O)C1 | 26.0 | 25.4 |
| COC1CC(C(N)=O)OC1=O | COC1=C(O)OC(=C(N)O)C1 | 51.1 | 50.5 |
| NC(=O)c1ccc(CO)cc1 | N=C(O)c1ccc(CO)cc1 | 11.3 | 11.6 |
| C=CCNC(=O)CC1CC1 | C=CCNC(O)=CC1CC1 | 23.2 | 23.8 |
| C=CCNC(=O)CC1CC1 | C=CCN=C(O)CC1CC1 | 13.7 | 14.3 |
| COC(=O)c1ccc2c(C)c[nH]c2c1 | COC(=O)C1C=CC2=C(C)C=NC2=C1 | 35.6 | 35.2 |
| COC(=O)c1ccc2c(C)c[nH]c2c1 | COC(=O)c1ccc2c(c1)N=CC2C | 11.8 | 12.1 |
| COC(=O)c1ccc2c(C)c[nH]c2c1 | COC(O)=c1ccc2c(c1)N=CC=2C | 44.2 | 43.5 |
| NCNC(=O)NCC1CC1 | NCNC(O)=NCC1CC1 | 17.6 | 18.2 |
| NCNC(=O)NCC1CC1 | NCN=C(O)NCC1CC1 | 13.9 | 14.4 |